Conformers (calculated, isolated molecules, atoms numbered as in the SMILES, hydrogens last, from a machine-learned potential, ±0.4 kJ/mol)

Cc1nc(N(C)N)ncc1OCCO

conformer: shape | ΔE (kJ/mol)
- 1: N3-C4-N5-C6 -20°; C4-N5-N7-H21 -75°; C9-C10-O11-C12 3°; C10-O11-C12-C13 177°; O11-C12-C13-O14 -63° | 0.00
- 2: N3-C4-N5-C6 163°; C4-N5-N7-H21 38°; C9-C10-O11-C12 -2°; C10-O11-C12-C13 -177°; O11-C12-C13-O14 63° | 0.90
- 3: N3-C4-N5-C6 -20°; C4-N5-N7-H21 37°; C9-C10-O11-C12 1°; C10-O11-C12-C13 81°; O11-C12-C13-O14 60° | 6.69
- 4: N3-C4-N5-C6 164°; C4-N5-N7-H21 40°; C9-C10-O11-C12 0°; C10-O11-C12-C13 -82°; O11-C12-C13-O14 -60° | 7.46
- 5: N3-C4-N5-C6 22°; C4-N5-N7-H21 74°; C9-C10-O11-C12 0°; C10-O11-C12-C13 179°; O11-C12-C13-O14 -179° | 8.41

Cc1nc(N(C)c2ccccc2)ncc1C(=O)O

- 1: N3-C4-N5-C6 174°; C4-N5-C7-C8 -58°; C14-C15-C16-O17 -178°; C15-C16-O18-H31 180° | 0.00
- 2: N3-C4-N5-C6 5°; C4-N5-C7-C8 -125°; C14-C15-C16-O17 180°; C15-C16-O18-H31 180° | 0.48
- 3: N3-C4-N5-C6 174°; C4-N5-C7-C8 -57°; C14-C15-C16-O17 3°; C15-C16-O18-H31 -180° | 4.57
- 4: N3-C4-N5-C6 4°; C4-N5-C7-C8 57°; C14-C15-C16-O17 0°; C15-C16-O18-H31 180° | 5.20

Cc1nc(N)c(NS(=O)(=O)c2nccc3c2CCC3)nc1F

- 1: N3-C4-N5-H26 148°; C4-C6-N7-S8 81°; C6-N7-S8-O9 177°; N7-S8-C11-N12 53°; hydrogen bond N5-H···O10 2.08 Å | 0.00
- 2: N3-C4-N5-H26 149°; C4-C6-N7-S8 81°; C6-N7-S8-O9 174°; N7-S8-C11-N12 59°; hydrogen bond N5-H···O10 2.08 Å | 0.54
- 3: N3-C4-N5-H26 14°; C4-C6-N7-S8 80°; C6-N7-S8-O9 175°; N7-S8-C11-N12 57°; hydrogen bond N5-H···O10 2.07 Å | 0.54
- 4: N3-C4-N5-H26 143°; C4-C6-N7-S8 173°; C6-N7-S8-O9 172°; N7-S8-C11-N12 47° | 6.33
- 5: N3-C4-N5-H26 133°; C4-C6-N7-S8 121°; C6-N7-S8-O9 55°; N7-S8-C11-N12 -34°; hydrogen bond N5-H···N12 2.17 Å | 8.17

Cc1nc(N)c2c(C(F)F)c(F)c(Cl)c(O)c2n1

- 1: N3-C4-N5-H22 5°; C6-C7-C8-F9 64°; C13-C15-O16-H25 -180°; hydrogen bond O16-H···N18 1.97 Å | 0.00
- 2: N3-C4-N5-H22 149°; C6-C7-C8-F9 -155°; C13-C15-O16-H25 -180°; hydrogen bond O16-H···N18 2.02 Å | 13.61
- 3: N3-C4-N5-H22 164°; C6-C7-C8-F9 66°; C13-C15-O16-H25 0° | 29.14

Cc1nc(N)cc2cc(/N=C/c3ccccc3S(N)(=O)=O)ccc12

- 1: N3-C4-N5-H28 155°; C8-C9-N10-C11 136°; N10-C11-C12-C13 140°; C16-C17-S18-N19 -112°; C17-S18-N19-H37 -57°; hydrogen bond N19-H···N10 2.03 Å | 0.00
- 2: N3-C4-N5-H28 21°; C8-C9-N10-C11 146°; N10-C11-C12-C13 3°; C16-C17-S18-N19 117°; C17-S18-N19-H37 -95° | 4.71
- 3: N3-C4-N5-H28 -155°; C8-C9-N10-C11 133°; N10-C11-C12-C13 -155°; C16-C17-S18-N19 112°; C17-S18-N19-H37 82°; hydrogen bond N19-H···N10 2.11 Å | 5.25
- 4: N3-C4-N5-H28 155°; C8-C9-N10-C11 -44°; N10-C11-C12-C13 14°; C16-C17-S18-N19 -4°; C17-S18-N19-H37 119° | 6.90
- 5: N3-C4-N5-H28 154°; C8-C9-N10-C11 145°; N10-C11-C12-C13 6°; C16-C17-S18-N19 -1°; C17-S18-N19-H37 117° | 8.43

Cc1nc(/N=C/n2nnc(C(F)F)n2)ns1

- 1: N3-C4-N5-C6 -3°; N5-C6-N7-N8 179°; N9-C10-C11-F12 -60° | 0.00
- 2: N3-C4-N5-C6 4°; N5-C6-N7-N8 -179°; N9-C10-C11-F12 127° | 1.64
- 3: N3-C4-N5-C6 152°; N5-C6-N7-N8 177°; N9-C10-C11-F12 -56° | 2.66
- 4: N3-C4-N5-C6 6°; N5-C6-N7-N8 3°; N9-C10-C11-F12 124° | 3.49
- 5: N3-C4-N5-C6 -3°; N5-C6-N7-N8 -1°; N9-C10-C11-F12 59° | 4.56